**Enthalpies of homolysis (calculated, isolated molecules, 298.15 K, ±1.8 kJ/mol)**

**CC=CCC(F)(F)F**

bond,radicals formed,enthalpy of homolysis (kJ/mol)
C-C,[CH2]C=CC + F[C](F)F,363
C-H,CC=C[CH]C(F)(F)F + [H],367
C-H,[CH2]C=CCC(F)(F)F + [H],367
C-C,[CH3] + [CH]=CCC(F)(F)F,429
C-C,[CH]=CC + [CH2]C(F)(F)F,436
C-H,C[C]=CCC(F)(F)F + [H],454
C-H,CC=[C]CC(F)(F)F + [H],462
C-F,CC=CC[C](F)F + [F],535

**CC=CCC(N)=O**

bond,radicals formed,enthalpy of homolysis (kJ/mol)
C-C,[CH2]C=CC + N[C]=O,305
C-H,CC=C[CH]C(N)=O + [H],343
C-H,[CH2]C=CCC(N)=O + [H],366
C-C,[CH]=CC + [CH2]C(N)=O,411
C-N,CC=CC[C]=O + [NH2],414
C-C,[CH3] + [CH]=CCC(N)=O,429
C-H,C[C]=CCC(N)=O + [H],453
C-H,CC=[C]CC(N)=O + [H],457
N-H,CC=CCC([NH])=O + [H],473

**CC=CCC1CC1**

bond,radicals formed,enthalpy of homolysis (kJ/mol)
C-C,[CH2]C=CC + [CH]1CC1,350
C-H,CC=C[CH]C1CC1 + [H],350
C-H,[CH2]C=CCC1CC1 + [H],365
C-C,[CH]=CC + [CH2]C1CC1,410
C-C,[CH3] + [CH]=CCC1CC1,425
C-H,CC=CC[C]1CC1 + [H],446
C-H,C[C]=CCC1CC1 + [H],453
C-H,CC=[C]CC1CC1 + [H],454
C-H,CC=CCC1[CH]C1 + [H],455

**CC=CCC=O**

bond,radicals formed,enthalpy of homolysis (kJ/mol)
C-C,[CH2]C=CC + [CH]=O,286
C-H,CC=C[CH]C=O + [H],330
C-H,[CH2]C=CCC=O + [H],366
C-H,CC=CC[C]=O + [H],372
C-C,[CH]=CC + [CH2]C=O,392
C-C,[CH3] + [CH]=CCC=O,426
C-H,C[C]=CCC=O + [H],453
C-H,CC=[C]CC=O + [H],457

**CC=CCCC#N**

bond,radicals formed,enthalpy of homolysis (kJ/mol)
C-C,[CH2]C=CC + [CH2]C#N,287
C-H,CC=C[CH]CC#N + [H],362
C-H,[CH2]C=CCCC#N + [H],367
C-H,CC=CC[CH]C#N + [H],391
C-C,[CH3] + [CH]=CCCC#N,425
C-C,[CH]=CC + [CH2]CC#N,428
C-H,C[C]=CCCC#N + [H],453
C-H,CC=[C]CCC#N + [H],457
C-C,[CH2]CC=CC + [C]#N,508

**CC=CCCN**

bond,radicals formed,enthalpy of homolysis (kJ/mol)
C-C,[CH2]C=CC + [CH2]N,285
C-N,[CH2]CC=CC + [NH2],361
C-H,CC=C[CH]CN + [H],362
C-H,[CH2]C=CCCN + [H],365
C-H,CC=CC[CH]N + [H],384
N-H,CC=CCC[NH] + [H],419
C-C,[CH3] + [CH]=CCCN,425
C-C,[CH]=CC + [CH2]CN,425
C-H,C[C]=CCCN + [H],453
C-H,CC=[C]CCN + [H],453

**CC=CCCl**

bond,radicals formed,enthalpy of homolysis (kJ/mol)
C-Cl,[CH2]C=CC + [Cl],292
C-H,CC=C[CH]Cl + [H],352
C-H,[CH2]C=CCCl + [H],365
C-C,[CH]=CC + [CH2]Cl,417
C-C,[CH3] + [CH]=CCCl,429
C-H,C[C]=CCCl + [H],454
C-H,CC=[C]CCl + [H],456

**CC=CCOC(C)=O**

bond,radicals formed,enthalpy of homolysis (kJ/mol)
C-O,[CH2]C=CC + CC([O])=O,309
C-H,CC=C[CH]OC(C)=O + [H],350
C-H,[CH2]C=CCOC(C)=O + [H],366
C-C,CC=CCO[C]=O + [CH3],391
C-H,[CH2]C(=O)OCC=CC + [H],412
C-O,CC=CC[O] + C[C]=O,419
C-C,[CH]=CC + [CH2]OC(C)=O,420
C-C,[CH3] + [CH]=CCOC(C)=O,427
C-H,C[C]=CCOC(C)=O + [H],453
C-H,CC=[C]COC(C)=O + [H],461